## Tautomers, computed (isolated molecules, 298.15 K, from a machine-learned potential, ±0.4 kcal/mol)

| tautomer A | tautomer B | ΔH (A to B) (kcal/mol) | ΔG (A to B) (kcal/mol) | B at equilibrium (%) |
| --- | --- | --- | --- | --- |
| COc1nc(=N)cc[nH]1 | COc1nccc(N)n1 | -15.2 | -14.9 | >99 |
| COc1nccc(=N)[nH]1 | COc1nccc(N)n1 | -11.2 | -11.1 | >99 |
| C=C(O)Oc1ccnc(OC)n1 | COc1nccc(OC(C)=O)n1 | -20.1 | -21.0 | >99 |
| COc1nccc(=S)[nH]1 | COc1nccc(S)n1 | 0.7 | 0.5 | 31 |
| COc1nc(=S)cc[nH]1 | COc1nccc(S)n1 | -7.9 | -7.8 | >99 |
| CS(=O)(=O)c1ccnc(=S)[nH]1 | CS(=O)(=O)c1ccnc(S)n1 | -9.6 | -9.7 | >99 |
| CS(=O)(=O)c1cc[nH]c(=S)n1 | CS(=O)(=O)c1ccnc(S)n1 | -6.1 | -6.2 | >99 |